Computed geometry (gas phase, Å, at the energy minimum):

C=C(C)c1cccc(CCl)c1, C10H11Cl

Rotational constants (GHz): 1.647, 0.553, 0.438

22
C10H11Cl
H 2.66 0.85 -0.86
H 1.05 -0.19 3.23
C -1.78 -0.69 1.50
H -3.21 -1.24 0.01
H -0.56 -0.60 3.85
H -1.74 -0.71 -1.88
C -0.01 0.01 3.14
H 1.39 -0.23 -3.78
C -2.21 -0.88 0.19
Cl -0.24 1.72 3.64
C 1.91 1.21 -1.57
H 1.49 2.13 -1.17
C -0.49 -0.21 1.74
H -2.43 -0.91 2.33
H 2.42 1.43 -2.51
C 0.34 0.08 0.66
C -0.07 -0.12 -0.66
H -0.01 -1.24 -3.12
C 0.84 0.18 -1.79
H 1.33 0.46 0.86
C -1.38 -0.59 -0.87
C 0.72 -0.46 -2.96

CC(C)(C)N(Cn1nnnc1OCN)[C@]1(C)CCCN[C@H]1O, C13H27N7O2

Rotational constants (GHz): 0.471, 0.205, 0.170

49
C13H27N7O2
N 0.28 1.55 1.75
N -3.41 -0.51 1.19
H 5.15 3.14 0.80
N 1.04 1.77 2.77
C -3.79 0.90 1.19
C 4.69 1.19 1.06
H 5.37 0.83 0.30
C 0.61 0.97 -0.68
O 3.39 1.13 0.36
C -1.63 -0.16 -0.58
H 1.95 -1.13 0.80
C -2.02 -0.72 0.82
H -1.49 1.88 0.16
C -2.43 -0.86 -1.69
H 0.63 -3.48 -1.59
H -1.98 -0.62 -2.65
N 1.09 1.27 0.70
C 2.35 1.35 1.15
H 4.63 0.49 1.89
H 4.47 2.78 2.26
H -3.20 1.40 1.96
C 1.25 -1.87 0.42
H -1.90 1.74 -1.56
N 2.35 1.66 2.43
H 1.80 -2.81 0.31
O -1.80 -2.11 0.88
N 5.08 2.46 1.53
H -3.46 -0.50 -1.70
H -1.41 -0.19 1.56
C -3.54 1.54 -0.16
H 1.53 0.93 -1.25
H -0.43 -2.44 -2.54
C -2.08 1.32 -0.57
H -4.84 0.98 1.48
H 0.07 1.85 -1.00
H -4.23 1.14 -0.90
N -0.16 -0.21 -0.88
H 1.51 -0.79 -2.84
H 0.46 -2.02 1.15
C -0.08 -2.65 -1.53
H -2.46 -1.94 -1.57
H -3.99 -1.02 0.52
H -0.90 -2.97 -0.90
C 0.68 -1.46 -0.94
H 2.64 -0.60 -1.48
H -3.72 2.62 -0.11
H 2.32 -2.19 -2.12
C 1.86 -1.23 -1.90
H -2.24 -2.39 1.69

CC(C)(C)N(Cn1nnnc1OCN)[C@]1(C)CCCN[C@@H]1O, C13H27N7O2

Rotational constants (GHz): 0.350, 0.278, 0.234

49
C13H27N7O2
C -1.13 2.21 -1.51
N -2.25 2.41 -2.18
O -0.93 -0.08 1.87
N -1.14 0.81 -3.17
C 0.13 -1.18 -0.01
C -1.15 -1.27 -0.86
H -3.26 2.06 0.17
H -1.52 -3.41 -0.81
C 2.20 2.04 0.37
H -0.90 -1.29 -1.92
H -1.37 -0.30 2.70
O -0.69 2.86 -0.45
C -0.31 -1.29 1.48
C -2.02 -2.48 -0.55
H 1.89 -2.43 0.34
H -2.92 -2.43 -1.17
H 3.38 0.32 -1.49
H 4.26 0.32 0.02
H 1.40 2.42 0.99
H 1.62 1.17 -1.89
H 3.38 -1.11 -0.48
H 2.44 -1.02 1.86
N -0.43 1.22 -2.09
H 0.50 -3.32 -0.23
C -1.76 3.37 0.42
H 3.20 0.53 2.15
H 3.16 2.33 0.78
H -1.19 3.82 1.23
H -2.31 4.13 -0.14
N 0.81 0.12 -0.29
C 1.03 -2.38 -0.33
C 3.35 -0.03 -0.46
C 0.78 0.51 -1.68
H 1.40 -2.32 -1.35
H 1.46 0.38 2.38
H -1.74 -0.37 -0.69
H 0.84 -0.32 -2.39
N -2.64 2.38 0.90
N -2.21 1.52 -3.20
H -2.95 -3.37 1.20
H -0.73 -3.26 1.82
H 0.56 -1.49 2.10
C -2.40 -2.47 0.92
C 2.13 0.50 0.32
H 2.11 2.51 -0.61
N -1.22 -2.38 1.78
H -3.04 -1.62 1.12
H -2.13 1.59 1.28
C 2.30 0.05 1.77